Conformers, calculated (isolated molecules, atoms numbered as in the SMILES, hydrogens last, machine-learned potential, ±0.4 kJ/mol)

O=C(O)[C@](Cc1cnccn1)(C(F)F)[C@H]1CC[C@@H]1NO:

conformer,shape,energy above the lowest (kJ/mol)
1,O1-C2-O3-H21 1°; O1-C2-C4-C5 -10°; C2-C4-C5-C6 53°; C4-C5-C6-C7 -109°; C2-C4-C12-F13 168°; hydrogen bond O20-H···N11 1.90 Å,0.0
2,O1-C2-O3-H21 171°; O1-C2-C4-C5 153°; C2-C4-C5-C6 83°; C4-C5-C6-C7 110°; C2-C4-C12-F13 72°; hydrogen bond O3-H···N11 1.74 Å,4.5
3,O1-C2-O3-H21 1°; O1-C2-C4-C5 -12°; C2-C4-C5-C6 85°; C4-C5-C6-C7 -90°; C2-C4-C12-F13 178°,9.8
4,O1-C2-O3-H21 1°; O1-C2-C4-C5 -134°; C2-C4-C5-C6 67°; C4-C5-C6-C7 135°; C2-C4-C12-F13 79°,13.0
5,O1-C2-O3-H21 2°; O1-C2-C4-C5 -42°; C2-C4-C5-C6 -68°; C4-C5-C6-C7 -160°; C2-C4-C12-F13 -80°,13.4

O=C(O)[C@](Cc1cnccn1)(C(F)F)[C@@H]1CC[C@H]1NO:

conformer,shape,energy above the lowest (kJ/mol)
1,O1-C2-O3-H21 0°; O1-C2-C4-C5 157°; C2-C4-C5-C6 -180°; C4-C5-C6-C7 92°; C2-C4-C12-F13 72°; hydrogen bond O20-H···N11 1.92 Å,0.0
2,O1-C2-O3-H21 1°; O1-C2-C4-C5 56°; C2-C4-C5-C6 -161°; C4-C5-C6-C7 100°; C2-C4-C12-F13 -173°; hydrogen bond O20-H···N11 1.94 Å,8.3
3,O1-C2-O3-H21 -163°; O1-C2-C4-C5 -168°; C2-C4-C5-C6 -71°; C4-C5-C6-C7 -109°; C2-C4-C12-F13 177°; hydrogen bond O3-H···N11 1.70 Å; hydrogen bond O20-H···O1 1.90 Å,12.5
4,O1-C2-O3-H21 3°; O1-C2-C4-C5 -43°; C2-C4-C5-C6 -64°; C4-C5-C6-C7 -164°; C2-C4-C12-F13 -78°,13.1
5,O1-C2-O3-H21 -2°; O1-C2-C4-C5 -112°; C2-C4-C5-C6 -167°; C4-C5-C6-C7 -98°; C2-C4-C12-F13 -47°,18.4